## Electron affinities of radicals (computed, gas phase, 298.15 K, machine-learned potential, ±0.02 eV)

| radical | anion | electron affinity (eV) |
| --- | --- | --- |
| C1CC2CCOCC2[N]1 | C1CC2CCOCC2[N-]1 | 0.840 |